Calculated effects of one substituent (isolated molecules, 298.15 K, from a machine-learned potential, ±0.5 kcal/mol)

Bond dissociation enthalpy:

substituent,molecule,product,bond dissociation enthalpy (kcal/mol)
methoxycarbonyl,COC(=O)C(N)C(=O)OCC1CC1,COC(=O)[CH]C(=O)OCC1CC1 + [NH2],82.7
methoxy,COC(N)C(=O)OCC1CC1,CO[CH]C(=O)OCC1CC1 + [NH2],80.0
H,NCC(=O)OCC1CC1,[NH2] + [CH2]C(=O)OCC1CC1,82.5
vinyl,C=CC(N)C(=O)OCC1CC1,C=C[CH]C(=O)OCC1CC1 + [NH2],67.9
cyano,N#CC(N)C(=O)OCC1CC1,N#C[CH]C(=O)OCC1CC1 + [NH2],75.1
fluoro,NC(F)C(=O)OCC1CC1,[NH2] + O=C([CH]F)OCC1CC1,88.7
mercapto,NC(S)C(=O)OCC1CC1,[NH2] + O=C([CH]S)OCC1CC1,71.6
formyl,NC(C=O)C(=O)OCC1CC1,[NH2] + O=C[CH]C(=O)OCC1CC1,78.1
phenyl,NC(C(=O)OCC1CC1)c1ccccc1,[NH2] + O=C([CH]c1ccccc1)OCC1CC1,70.8
aminomethyl,NCC(N)C(=O)OCC1CC1,NC[CH]C(=O)OCC1CC1 + [NH2],82.5
hydroxymethyl,NC(CO)C(=O)OCC1CC1,[NH2] + O=C([CH]CO)OCC1CC1,82.9
amino,NC(N)C(=O)OCC1CC1,[NH2] + N[CH]C(=O)OCC1CC1,69.6
benzyl,NC(Cc1ccccc1)C(=O)OCC1CC1,[NH2] + O=C([CH]Cc1ccccc1)OCC1CC1,81.9
ethynyl,C#CC(N)C(=O)OCC1CC1,C#C[CH]C(=O)OCC1CC1 + [NH2],70.7
acetoxy,CC(=O)OC(N)C(=O)OCC1CC1,CC(=O)O[CH]C(=O)OCC1CC1 + [NH2],83.8
acetamido,CC(=O)NC(N)C(=O)OCC1CC1,CC(=O)N[CH]C(=O)OCC1CC1 + [NH2],72.5
hydroxy,NC(O)C(=O)OCC1CC1,[NH2] + O=C([CH]O)OCC1CC1,75.7
ethyl,CCC(N)C(=O)OCC1CC1,CC[CH]C(=O)OCC1CC1 + [NH2],80.9
nitro,NC(C(=O)OCC1CC1)[N+](=O)[O-],[NH2] + O=C([CH][N+](=O)[O-])OCC1CC1,90.6
isopropyl,CC(C)C(N)C(=O)OCC1CC1,CC(C)[CH]C(=O)OCC1CC1 + [NH2],80.7
bromo,NC(Br)C(=O)OCC1CC1,[NH2] + O=C([CH]Br)OCC1CC1,85.9
chloro,NC(Cl)C(=O)OCC1CC1,[NH2] + O=C([CH]Cl)OCC1CC1,84.0
carbamoyl,NC(=O)C(N)C(=O)OCC1CC1,NC(=O)[CH]C(=O)OCC1CC1 + [NH2],78.9
tert-butyl,CC(C)(C)C(N)C(=O)OCC1CC1,CC(C)(C)[CH]C(=O)OCC1CC1 + [NH2],80.9
methyl,CC(N)C(=O)OCC1CC1,C[CH]C(=O)OCC1CC1 + [NH2],80.2
trifluoromethyl,NC(C(=O)OCC1CC1)C(F)(F)F,[NH2] + O=C([CH]C(F)(F)F)OCC1CC1,86.0
methylthio,CSC(N)C(=O)OCC1CC1,CS[CH]C(=O)OCC1CC1 + [NH2],74.2
acetyl,CC(=O)C(N)C(=O)OCC1CC1,CC(=O)[CH]C(=O)OCC1CC1 + [NH2],78.9
carboxy,NC(C(=O)O)C(=O)OCC1CC1,[NH2] + O=C(O)[CH]C(=O)OCC1CC1,79.3
cyclopropyl,NC(C(=O)OCC1CC1)C1CC1,[NH2] + O=C([CH]C1CC1)OCC1CC1,77.2
methylsulfonyl,CS(=O)(=O)C(N)C(=O)OCC1CC1,CS(=O)(=O)[CH]C(=O)OCC1CC1 + [NH2],87.5
dimethylamino,CN(C)C(N)C(=O)OCC1CC1,CN(C)[CH]C(=O)OCC1CC1 + [NH2],70.9

Deprotonation enthalpy:

substituent,molecule,product,deprotonation enthalpy (kcal/mol)
carboxy,NCC(N)C(=O)NCC(=O)O,NCC(N)C(=O)N[CH-]C(=O)O,358.8
nitro,NCC(N)C(=O)NC[N+](=O)[O-],NCC(N)C(=O)N[CH-][N+](=O)[O-],345.9
methylsulfonyl,CS(=O)(=O)CNC(=O)C(N)CN,CS(=O)(=O)[CH-]NC(=O)C(N)CN,358.9
methoxycarbonyl,COC(=O)CNC(=O)C(N)CN,COC(=O)[CH-]NC(=O)C(N)CN,358.5
cyano,N#CCNC(=O)C(N)CN,N#C[CH-]NC(=O)C(N)CN,364.6
formyl,NCC(N)C(=O)NCC=O,NCC(N)C(=O)N[CH-]C=O,352.8
carbamoyl,NCC(N)C(=O)NCC(N)=O,NCC(N)C(=O)N[CH-]C(N)=O,364.8
acetyl,CC(=O)CNC(=O)C(N)CN,CC(=O)[CH-]NC(=O)C(N)CN,353.3

substituent,molecule,product,deprotonation enthalpy (kcal/mol)
carbamoyl,NCC(=O)CC(N)=O,N[CH-]C(=O)CC(N)=O,348.6
benzyl,NCC(=O)CCc1ccccc1,N[CH-]C(=O)CCc1ccccc1,360.0
ethynyl,C#CCC(=O)CN,C#CCC(=O)[CH-]N,359.5
methoxy,COCC(=O)CN,COCC(=O)[CH-]N,361.0
dimethylamino,CN(C)CC(=O)CN,CN(C)CC(=O)[CH-]N,361.9
hydroxymethyl,NCC(=O)CCO,N[CH-]C(=O)CCO,353.6
4-fluorophenyl,NCC(=O)Cc1ccc(F)cc1,N[CH-]C(=O)Cc1ccc(F)cc1,357.2
H,CC(=O)CN,CC(=O)[CH-]N,366.0
nitro,NCC(=O)C[N+](=O)[O-],N[CH-]C(=O)C[N+](=O)[O-],348.2
tert-butyl,CC(C)(C)CC(=O)CN,CC(C)(C)CC(=O)[CH-]N,361.9
trifluoromethoxy,NCC(=O)COC(F)(F)F,N[CH-]C(=O)COC(F)(F)F,352.6
acetyl,CC(=O)CC(=O)CN,CC(=O)CC(=O)[CH-]N,354.8
methylsulfonyl,CS(=O)(=O)CC(=O)CN,CS(=O)(=O)CC(=O)[CH-]N,347.2
mercapto,NCC(=O)CS,N[CH-]C(=O)CS,355.3
cyano,N#CCC(=O)CN,N#CCC(=O)[CH-]N,349.9
acetamido,CC(=O)NCC(=O)CN,CC(=O)NCC(=O)[CH-]N,352.8
methoxycarbonyl,COC(=O)CC(=O)CN,COC(=O)CC(=O)[CH-]N,358.8
vinyl,C=CCC(=O)CN,C=CCC(=O)[CH-]N,361.7
formyl,NCC(=O)CC=O,N[CH-]C(=O)CC=O,353.6
isopropyl,CC(C)CC(=O)CN,CC(C)CC(=O)[CH-]N,363.1
chloro,NCC(=O)CCl,N[CH-]C(=O)CCl,354.6
fluoro,NCC(=O)CF,N[CH-]C(=O)CF,358.2
aminomethyl,NCCC(=O)CN,N[CH-]C(=O)CCN,360.6
cyclopropyl,NCC(=O)CC1CC1,N[CH-]C(=O)CC1CC1,363.2
trifluoromethyl,NCC(=O)CC(F)(F)F,N[CH-]C(=O)CC(F)(F)F,353.8
methyl,CCC(=O)CN,CCC(=O)[CH-]N,365.2
nitrosooxy,NCC(=O)CON=O,N[CH-]C(=O)CON=O,353.4
ethyl,CCCC(=O)CN,CCCC(=O)[CH-]N,364.0
methylthio,CSCC(=O)CN,CSCC(=O)[CH-]N,359.5
acetoxy,CC(=O)OCC(=O)CN,CC(=O)OCC(=O)[CH-]N,358.2
bromo,NCC(=O)CBr,N[CH-]C(=O)CBr,353.4
phenyl,NCC(=O)Cc1ccccc1,N[CH-]C(=O)Cc1ccccc1,359.9
hydroxy,NCC(=O)CO,N[CH-]C(=O)CO,356.4